Bonds broken and formed (computed, isolated molecules, 298.15 K, bond dissociation enthalpies in kcal/mol, ±0.5 kcal/mol):

CCC1CC(CN)CCC1CN + F (hydrogen fluoride) → NCF + CCC1CCCC(CN)C1: ΔH 3.5 kcal/mol
  broken: C-C in CCC1CC(CN)CCC1CN 79.9, F-H in F (hydrogen fluoride) 136.3
  formed: C-F in NCF 113.6, C-H in CCC1CCCC(CN)C1 99.1

O=C(O)C1CNC1=O + F (hydrogen fluoride) → O=C(O)C1C(=O)NC1F + [H][H] (hydrogen): ΔH 14.6 kcal/mol
  broken: C-H in O=C(O)C1CNC1=O 99.2, F-H in F (hydrogen fluoride) 136.3
  formed: C-F in O=C(O)C1C(=O)NC1F 116.8, H-H in [H][H] (hydrogen) 104.1

COC1CCC(S(C)(=O)=O)C(SC)C1 + C (methane) → COC1CCC(S(C)(=O)=O)C(C)C1 + CS (methanethiol): ΔH 1.7 kcal/mol
  broken: C-S in COC1CCC(S(C)(=O)=O)C(SC)C1 70.2, C-H in C (methane) 104.7
  formed: C-C in COC1CCC(S(C)(=O)=O)C(C)C1 87.1, S-H in CS (methanethiol) 86.1

CC#CCC(=O)N(C)CCCl + C (methane) → CC (ethane) + CC#CCC(=O)NCCCl: ΔH -6.5 kcal/mol
  broken: C-N in CC#CCC(=O)N(C)CCCl 90.0, C-H in C (methane) 104.7
  formed: C-C in CC (ethane) 90.0, N-H in CC#CCC(=O)NCCCl 111.2

NC(=O)CSCBr + O (water) → O=C(O)CSCBr + N (ammonia): ΔH 1.8 kcal/mol
  broken: C-N in NC(=O)CSCBr 98.6, O-H in O (water) 118.6
  formed: C-O in O=C(O)CSCBr 108.2, N-H in N (ammonia) 107.2